Computed conformers (isolated molecules, atoms numbered as in the SMILES, hydrogens last, ±0.4 kJ/mol):

FC(F)(F)[C@H]1C=CCC[C@H]1C1CCC1:

conformer: shape | ΔE (kJ/mol)
1: F1-C2-C5-C6 -72°; C9-C10-C11-C12 -65° | 0.0
2: F1-C2-C5-C6 -175°; C9-C10-C11-C12 -154° | 0.7
3: F1-C2-C5-C6 -72°; C9-C10-C11-C12 -73° | 5.0
4: F1-C2-C5-C6 46°; C9-C10-C11-C12 -68° | 7.3

FC(F)(F)[C@H]1C=CCC[C@@H]1C1CCC1:

1: F1-C2-C5-C6 -66°; C9-C10-C11-C12 168° | 0.0
2: F1-C2-C5-C6 54°; C9-C10-C11-C12 165° | 5.5
3: F1-C2-C5-C6 53°; C9-C10-C11-C12 -85° | 8.0
4: F1-C2-C5-C6 171°; C9-C10-C11-C12 159° | 10.5
5: F1-C2-C5-C6 169°; C9-C10-C11-C12 49° | 15.0

C=CCC(=C=O)C(N)=O:

1: C1-C2-C3-C4 8°; C2-C3-C4-C5 -109°; C3-C4-C7-N8 -5°; C4-C7-N8-H15 -27° | 0.0
2: C1-C2-C3-C4 -121°; C2-C3-C4-C5 107°; C3-C4-C7-N8 175°; C4-C7-N8-H15 -25° | 2.2
3: C1-C2-C3-C4 -114°; C2-C3-C4-C5 24°; C3-C4-C7-N8 179°; C4-C7-N8-H15 -24° | 3.1
4: C1-C2-C3-C4 -108°; C2-C3-C4-C5 -105°; C3-C4-C7-N8 -169°; C4-C7-N8-H15 173° | 3.6
5: C1-C2-C3-C4 6°; C2-C3-C4-C5 -99°; C3-C4-C7-N8 -171°; C4-C7-N8-H15 28° | 3.9

FC(F)[C@H]1CNCCc2ccccc2C1:

1: F1-C2-C4-C5 57° | 0.0
2: F1-C2-C4-C5 -61° | 0.1
3: F1-C2-C4-C5 176° | 3.7
4: F1-C2-C4-C5 -57° | 6.3
5: F1-C2-C4-C5 176° | 13.6

C[Si](C)(C)CN1CN[C@](O)(F)C1:

1: C1-Si2-C5-N6 71°; Si2-C5-N6-C7 173°; N8-C9-O10-H27 -41° | 0.0
2: C1-Si2-C5-N6 -70°; Si2-C5-N6-C7 -171°; N8-C9-O10-H27 -62° | 4.3
3: C1-Si2-C5-N6 172°; Si2-C5-N6-C7 -169°; N8-C9-O10-H27 -19° | 7.5
4: C1-Si2-C5-N6 -41°; Si2-C5-N6-C7 -65°; N8-C9-O10-H27 -20° | 8.1
5: C1-Si2-C5-N6 54°; Si2-C5-N6-C7 -90°; N8-C9-O10-H27 -39° | 8.2

CCC(=N)OCB(O)O:

1: C1-C2-C3-N4 -113°; C2-C3-O5-C6 -170°; C3-O5-C6-B7 -76°; O5-C6-B7-O8 -123°; C6-B7-O8-H18 -177°; hydrogen bond O9-H···N4 1.86 Å | 0.0
2: C1-C2-C3-N4 112°; C2-C3-O5-C6 178°; C3-O5-C6-B7 179°; O5-C6-B7-O8 178°; C6-B7-O8-H18 180° | 7.8
3: C1-C2-C3-N4 -114°; C2-C3-O5-C6 179°; C3-O5-C6-B7 68°; O5-C6-B7-O8 -162°; C6-B7-O8-H18 -177° | 9.7